Bond lengths and angles, computed (gas phase, atoms numbered as in the SMILES, hydrogens last)

CC(=O)OCC(=O)C[C@H](O)C1CCC1

bond	length (Å)
C1-C2	1.495
C2=O3	1.203
C2-O4	1.353
O4-C5	1.414
C5-C6	1.519
C6=O7	1.210
C6-C8	1.507
C8-C9	1.522
C9-O10	1.419
C9-C11	1.511
C11-C12	1.544
C12-C13	1.545
C13-C14	1.545
C14-C11	1.548
C1-H15	1.087
C1-H16	1.084
C1-H17	1.088
C5-H18	1.089
C5-H19	1.090
C8-H20	1.094
C8-H21	1.095
C9-H22	1.095
O10-H23	0.962
C11-H24	1.092
C12-H25	1.088
C12-H26	1.088
C13-H27	1.089
C13-H28	1.087
C14-H29	1.089
C14-H30	1.088

angle	value (degrees)
C1-C2-O3	126.3
C1-C2-O4	111.1
O3-C2-O4	122.7
C2-O4-C5	113.6
O4-C5-C6	112.0
C5-C6-O7	121.2
C5-C6-C8	115.5
O7-C6-C8	123.3
C6-C8-C9	113.1
C8-C9-O10	110.4
C8-C9-C11	110.9
O10-C9-C11	108.3
C9-C11-C12	118.9
C9-C11-C14	118.8

CN[C@H]1C[C@@](S)(C=O)C(C)(C)[C@]1(/C=N/O)OC/C=N\O

bond	length (Å)
C1-N2	1.456
N2-C3	1.449
C3-C4	1.546
C4-C5	1.538
C5-S6	1.832
C5-C7	1.528
C7=O8	1.204
C5-C9	1.562
C9-C10	1.527
C9-C11	1.531
C9-C12	1.567
C12-C13	1.507
C13=N14	1.271
N14-O15	1.395
C12-O16	1.418
O16-C17	1.422
C17-C18	1.492
C18=N19	1.274
N19-O20	1.406
C12-C3	1.541
C1-H21	1.088
C1-H22	1.097
C1-H23	1.091
N2-H24	1.012
C3-H25	1.093
C4-H26	1.089
C4-H27	1.090
S6-H28	1.341
C7-H29	1.103
C10-H30	1.090
C10-H31	1.088
C10-H32	1.091
C11-H33	1.088
C11-H34	1.088
C11-H35	1.087
C13-H36	1.088
O15-H37	0.961
C17-H38	1.094
C17-H39	1.090
C18-H40	1.082
O20-H41	0.959

angle	value (degrees)
C1-N2-C3	112.1
N2-C3-C4	116.4
N2-C3-C12	115.0
C4-C3-C12	104.9
C3-C4-C5	106.7
C4-C5-S6	108.8
C4-C5-C7	112.0
C4-C5-C9	105.9
S6-C5-C7	100.5
S6-C5-C9	115.1
C7-C5-C9	114.7
C5-C7-O8	125.2
C5-C9-C10	114.4
C5-C9-C11	111.2

O=S(=O)(N[C@H]1NCN[C@H]2CCCC[C@@H]12)c1ccco1

bond	length (Å)
O1=S2	1.425
S2=O3	1.425
S2-N4	1.635
N4-C5	1.466
C5-N6	1.455
N6-C7	1.451
C7-N8	1.459
N8-C9	1.464
C9-C10	1.523
C10-C11	1.525
C11-C12	1.524
C12-C13	1.525
C13-C14	1.527
S2-C15	1.744
C15:C16	1.357
C16:C17	1.429
C17:C18	1.357
C18:O19	1.357
C14-C5	1.530
O19:C15	1.357
C14-C9	1.536
N4-H20	1.013
C5-H21	1.094
N6-H22	1.015
C7-H23	1.099
C7-H24	1.088
N8-H25	1.013
C9-H26	1.103
C10-H27	1.093
C10-H28	1.093
C11-H29	1.092
C11-H30	1.091
C12-H31	1.095
C12-H32	1.091
C13-H33	1.092
C13-H34	1.090
C14-H35	1.094
C16-H36	1.075
C17-H37	1.075
C18-H38	1.074

angle	value (degrees)
O1-S2-O3	122.7
O1-S2-N4	106.0
O1-S2-C15	105.4
O3-S2-N4	109.6
O3-S2-C15	106.9
N4-S2-C15	104.8
S2-N4-C5	120.2
N4-C5-N6	105.7
N4-C5-C14	112.9
N6-C5-C14	113.1
C5-N6-C7	109.3
N6-C7-N8	111.1
C7-N8-C9	111.2
N8-C9-C10	110.6